Geometry and vibrations of N#CCN(B(O)O)c1cc(C#N)cc2[nH]nnc12, C9H7BN6O2, calculated (gas phase, Å, at the energy minimum):

25
N#CCN(B(O)O)c1cc(C#N)cc2[nH]nnc12 C9H7BN6O2
N 2.916 -1.694 -0.212
C 0.168 1.121 0.790
C -2.068 -1.948 0.729
C 1.454 1.290 1.359
C 2.192 -0.655 0.277
H -1.327 -2.121 -1.215
B -2.127 1.000 -1.229
H -3.801 1.494 -2.061
N -2.126 -2.340 1.815
N 0.988 -1.947 -1.120
H -0.712 2.367 -1.150
O -1.629 2.259 -1.405
O -3.396 0.729 -1.651
N 1.849 3.324 2.919
H 3.869 -1.956 -0.034
C 0.940 -0.830 -0.318
C 1.672 2.413 2.227
H -0.615 1.811 1.069
C -0.117 0.074 -0.070
C -1.947 -1.432 -0.643
C 2.497 0.411 1.126
H 3.466 0.553 1.577
N 2.173 -2.453 -1.042
H -2.934 -1.387 -1.092
N -1.385 -0.083 -0.646

Vibrational wavenumbers, cm⁻¹: 24, 39, 58, 85, 100, 106, 145, 190, 221, 240, 275, 312, 321, 349, 360, 405, 417, 454, 463, 477, 518, 528, 535, 551, 597, 644, 649, 667, 697, 707, 794, 810, 839, 863, 906, 923, 970, 1002, 1008, 1023, 1038, 1065, 1151, 1156, 1183, 1236, 1280, 1299, 1314, 1372, 1387, 1404, 1415, 1436, 1461, 1475, 1496, 1551, 1629, 1668, 2284, 2295, 3085, 3154, 3203, 3224, 3670, 3874, 3884
Zero-point energy: 108.6 kcal/mol
Entropy at 298.15 K (vibrations below 60 cm^-1 counted as 60): 523.9 J/(mol K)
Rotational constants (GHz): 0.489, 0.375, 0.275